# Interaction energies, calculated (isolated molecules, molecules kept rigid in the shapes that they have in contact, zero with the same shapes far apart, from a machine-learned potential, ±0.004 eV)

## N=CC1CCC1 and CCl, C···Cl

distance (Å)	energy (eV)
3.18	-0.091
3.38	-0.159
3.58	-0.174
3.78	-0.165
3.98	-0.147
4.28	-0.116
4.58	-0.089
5.08	-0.057
5.58	-0.038
6.58	-0.019
7.58	-0.011
9.58	-0.005

## C and C1CO1, C···C

distance (Å)	energy (eV)
3.31	-0.019
3.51	-0.059
3.71	-0.068
3.91	-0.063
4.11	-0.053
4.41	-0.038
4.71	-0.026
5.21	-0.014
5.71	-0.008
6.71	-0.003
7.71	-0.001
9.71	0.000

## FC(F)(F)C=S and CS, C···S

distance (Å)	energy (eV)
3.41	-0.071
3.61	-0.134
3.81	-0.148
4.01	-0.140
4.21	-0.123
4.51	-0.096
4.81	-0.072
5.31	-0.044
5.81	-0.028
6.81	-0.013
7.81	-0.006
9.81	-0.002

## NC=O and [H][H], O···H

distance (Å)	energy (eV)
2.28	-0.020
2.48	-0.040
2.68	-0.045
2.88	-0.042
3.08	-0.037
3.38	-0.028
3.68	-0.020
4.18	-0.011
4.68	-0.006
5.68	-0.002
6.68	-0.001
8.68	0.000

## C[C@@H](Cl)[C@@H]1CO1 and c1ccsc1, Cl···C

distance (Å)	energy (eV)
3.27	-0.103
3.47	-0.170
3.67	-0.185
3.87	-0.176
4.07	-0.158
4.37	-0.126
4.67	-0.098
5.17	-0.063
5.67	-0.040
6.67	-0.017
7.67	-0.008
9.67	-0.002

## Brc1cncs1 and C=O, N···C

distance (Å)	energy (eV)
2.43	-0.092
2.63	-0.186
2.83	-0.207
3.03	-0.195
3.23	-0.171
3.53	-0.132
3.83	-0.100
4.33	-0.063
4.83	-0.041
5.83	-0.018
6.83	-0.010
8.83	-0.004